Enthalpies of homolysis of COC(=O)c1cccc(Br)c1OC, calculated (gas phase, 298.15 K, ±2 kJ/mol)

bond: radicals formed | enthalpy of homolysis (kJ/mol)
C-O: [CH3] + COc1c(Br)cccc1C([O])=O | 362.5
C-O: C[O] + COc1c(Br)cccc1[C]=O | 414.5
C-C: CO[C]=O + COc1[c]cccc1Br | 426.9
C-Br: COC(=O)c1ccc[c]c1OC + [Br] | 331.7
C-O: COC(=O)c1[c]c(Br)ccc1 + C[O] | 408.8
C-O: COC(=O)c1cccc(Br)c1[O] + [CH3] | 268.0
C-H: [CH2]OC(=O)c1cccc(Br)c1OC + [H] | 415.7
C-H: COC(=O)c1[c]ccc(Br)c1OC + [H] | 476.0
C-H: COC(=O)c1c[c]cc(Br)c1OC + [H] | 475.1
C-H: COC(=O)c1cc[c]c(Br)c1OC + [H] | 475.3
C-H: [CH2]Oc1c(Br)cccc1C(=O)OC + [H] | 416.0